**Computed reaction enthalpies from bond strengths (gas phase, 298.15 K, bond dissociation enthalpies in kcal/mol, machine-learned potential, ±0.5 kcal/mol)**

CS(=O)(=O)C1CCC(F)C1 + [H][H] (hydrogen) -> F (hydrogen fluoride) + CS(=O)(=O)C1CCCC1 (methylsulfonylcyclopentane): ΔH -16.0 kcal/mol
  broken: F-C in CS(=O)(=O)C1CCC(F)C1 114.3, H-H in [H][H] (hydrogen) 104.1
  formed: F-H in F (hydrogen fluoride) 136.3, C-H in CS(=O)(=O)C1CCCC1 (methylsulfonylcyclopentane) 98.1